Computed reaction enthalpies from bond strengths (gas phase, 298.15 K, bond dissociation enthalpies in kcal/mol, ±0.5 kcal/mol)

O=CCC(=O)OC(=O)C[SiH3] + C -> CC(=O)OC(=O)C[SiH3] + CC=O: ΔH -0.9 kcal/mol
  broken: C-C in O=CCC(=O)OC(=O)C[SiH3] 81.7, C-H in C 104.7
  formed: C-C in CC(=O)OC(=O)C[SiH3] 92.0, C-H in CC=O 95.3

O=CCC(=O)OC(=O)Cc1ccc([N+](=O)[O-])cc1 + N -> NC(=O)Cc1ccc([N+](=O)[O-])cc1 + O=CCC(=O)O: ΔH -10.5 kcal/mol
  broken: C-O in O=CCC(=O)OC(=O)Cc1ccc([N+](=O)[O-])cc1 92.6, N-H in N 107.2
  formed: C-N in NC(=O)Cc1ccc([N+](=O)[O-])cc1 99.3, O-H in O=CCC(=O)O 111.0

C#CCC(C)OC(=O)CC=O + O -> CO + C#CCCOC(=O)CC=O: ΔH 19.2 kcal/mol
  broken: C-C in C#CCC(C)OC(=O)CC=O 92.3, O-H in O 118.6
  formed: C-O in CO 91.8, C-H in C#CCCOC(=O)CC=O 99.9